Vibrations, calculated (gas phase, harmonic):

C[C@H](CCc1cccnc1)[C@H]1COCN1/C=N/O, C13H19N3O2:

Frequencies (harmonic, cm-1): 38, 47, 66, 70, 87, 104, 145, 172, 186, 193, 215, 232, 250, 268, 330, 332, 352, 388, 399, 416, 438, 499, 503, 567, 576, 608, 636, 654, 726, 754, 772, 794, 812, 864, 911, 948, 950, 957, 970, 974, 983, 996, 1002, 1010, 1025, 1037, 1046, 1065, 1101, 1109, 1129, 1141, 1157, 1188, 1195, 1211, 1225, 1246, 1250, 1262, 1275, 1280, 1312, 1323, 1344, 1353, 1363, 1367, 1377, 1386, 1398, 1413, 1432, 1435, 1458, 1487, 1499, 1502, 1508, 1512, 1516, 1516, 1556, 1626, 1642, 1697, 2979, 2990, 3008, 3026, 3028, 3041, 3075, 3080, 3084, 3094, 3101, 3109, 3132, 3146, 3170, 3171, 3182, 3208, 3665
Zero-point energy: 8.582 eV
Entropy at 298.15 K (vibrations below 60 cm^-1 counted as 60): 549.7 J/(mol K)
Rotational constants (GHz): 0.712, 0.305, 0.241

C[C@H](CCc1cccnc1)[C@H]1COCN1/C=N\O, C13H19N3O2:

Frequencies (harmonic, cm-1): 16, 24, 42, 58, 73, 85, 106, 150, 162, 210, 216, 233, 258, 276, 296, 327, 333, 360, 366, 407, 449, 510, 557, 576, 591, 610, 643, 724, 730, 775, 808, 813, 837, 857, 891, 900, 924, 936, 946, 952, 967, 986, 1002, 1024, 1041, 1044, 1058, 1064, 1084, 1108, 1126, 1140, 1153, 1169, 1199, 1210, 1223, 1233, 1251, 1252, 1274, 1276, 1286, 1323, 1332, 1346, 1356, 1368, 1372, 1380, 1393, 1396, 1400, 1422, 1430, 1459, 1486, 1505, 1508, 1508, 1515, 1521, 1546, 1622, 1642, 1717, 2996, 3003, 3008, 3010, 3032, 3035, 3042, 3060, 3094, 3118, 3120, 3130, 3150, 3153, 3168, 3176, 3184, 3205, 3855
Zero-point energy: 8.572 eV
Entropy at 298.15 K (vibrations below 60 cm^-1 counted as 60): 562.6 J/(mol K)
Rotational constants (GHz): 0.734, 0.196, 0.170

C[C@H](CCc1cccnc1)[C@@H]1COCN1/C=N/O, C13H19N3O2:

Frequencies (harmonic, cm-1): 40, 46, 71, 80, 104, 110, 148, 160, 176, 198, 230, 241, 264, 286, 308, 352, 383, 389, 416, 435, 489, 511, 513, 567, 593, 603, 639, 654, 727, 732, 779, 796, 820, 855, 904, 943, 947, 962, 969, 974, 985, 994, 1002, 1009, 1028, 1031, 1048, 1064, 1096, 1113, 1127, 1139, 1143, 1160, 1176, 1210, 1217, 1246, 1251, 1257, 1274, 1284, 1304, 1320, 1342, 1353, 1357, 1374, 1385, 1390, 1403, 1406, 1418, 1427, 1459, 1488, 1499, 1505, 1509, 1509, 1517, 1519, 1545, 1625, 1642, 1701, 3001, 3014, 3022, 3034, 3037, 3043, 3048, 3060, 3085, 3104, 3115, 3116, 3135, 3143, 3170, 3178, 3180, 3207, 3669
Zero-point energy: 8.593 eV
Entropy at 298.15 K (vibrations below 60 cm^-1 counted as 60): 543.3 J/(mol K)
Rotational constants (GHz): 0.666, 0.319, 0.251